**Isomers of C8H10N2, calculated (gas phase, 298.15 K, machine-learned potential, ±1.9 kJ/mol)**

isomer: ΔH relative to the lowest isomer listed (kJ/mol)
- N#CC[C@@H]1CC[C@H]1CC#N: 0
- N[C@@H]1C[C@@H]1c1ccncc1: 2
- N#CC[C@H]1C=C[C@@H](N)C=C1: 7
- c1cc([C@@H]2CCN2)ccn1: 14
- N#C[C@H]1C=C[C@@H](CN)C=C1: 19